Isomers (computed, gas phase, 298.15 K)

**C17H26N2S (±0.9 kcal/mol)**

isomer	relative enthalpy (kcal/mol)
CN([C@@H]1CC[C@H]2CCCC[C@@H]2C1)[C@H]1Cc2csnc2C1	8.3
C=C(c1nsc2c1C[C@@H](CNC1CCCC1)C2)C(C)C	24.0
CC(C)(C)CS[C@@H]1CCCCc2c1ncc1c2NCC1	0.0

**C12H17N (±0.2 kcal/mol)**

isomer	relative enthalpy (kcal/mol)
C[C@@H](c1ccccc1)[C@@H]1CCCN1	0.6
C[C@@H](c1ccccc1)[C@H]1CCCN1	0.0

**C8H7BrN4O3 (±0.3 kcal/mol)**

isomer	relative enthalpy (kcal/mol)
CN(C)/C(=N/O)c1c(C(=O)C#N)noc1Br	0.0
CN(C)/C(=N\O)c1c(C(=O)C#N)noc1Br	3.3

**C10H13FN2O2 (±0.2 kcal/mol)**

isomer	relative enthalpy (kcal/mol)
Nc1occc1C(=O)[C@@H]1CCC[C@H](F)N1	1.0
Nc1occc1C(=O)[C@@H]1CCC[C@@H](F)N1	0.0